Reaction thermochemistry (calculated, gas phase, 298.15 K, ±0.6 kcal/mol)

reaction: type; reaction enthalpy (kcal/mol)
NC(=O)CC(N)CS + ClCl ⇌ NC(=O)CC(N)(Cl)CS + Cl: chlorination of a saturated carbon; -36.0
NC(=O)CC(N)CS + ClCl ⇌ NC(=O)C(Cl)C(N)CS + Cl: chlorination of a saturated carbon; -28.0
NC(=O)CC(N)CS + C ⇌ CC(N)=O + CC(N)CS: exchange of groups with methane; 4.5
NC(=O)CC(N)CS + C ⇌ CC(N)CC(N)=O + CS: exchange of groups with methane; 4.5
NC(=O)CC(N)CS + O ⇌ N + NC(CS)CC(=O)O: hydrolysis of the C(=O)-N bond; 1.5
CCCCCOOC + C ⇌ CCCCC + COOC: exchange of groups with methane; 5.7
CCCCCOOC + ClCl ⇌ COOCCCCCCl + Cl: chlorination of a saturated carbon; -29.0
CCCCCOOC + [H][H] ⇌ CCCCCO + CO: reduction of the peroxide with hydrogen; -66.9
CCCCCOOC + ClCl ⇌ CCCC(Cl)COOC + Cl: chlorination of a saturated carbon; -31.6
N#CC1CC(F)C(=O)O1 + ClCl ⇌ N#CC1(Cl)CC(F)C(=O)O1 + Cl: chlorination of a saturated carbon; -25.7
N#CC1CC(F)C(=O)O1 + O ⇌ NC(=O)C1CC(F)C(=O)O1: addition of water to the C≡N bond; -25.2
N#CC1CC(F)C(=O)O1 + C ⇌ C#N + CC1CC(F)C(=O)O1: exchange of groups with methane; -0.6
N#CC1CC(F)C(=O)O1 + ClCl ⇌ N#CC1OC(=O)C(F)C1Cl + Cl: chlorination of a saturated carbon; -24.5